Geometry (computed, isolated molecules, Å, at the energy minimum):

CC#CCC(=O)/C=C\OC(F)(F)F, C8H7F3O2

20
CC#CCC(=O)/C=C\OC(F)(F)F C8H7F3O2
C -1.88 0.85 -2.34
C -1.48 0.91 -0.94
C -1.14 0.95 0.22
C -0.69 1.01 1.61
C 0.77 1.41 1.72
O 1.09 2.40 2.35
C 1.83 0.62 1.05
C 1.75 -0.61 0.55
O 0.61 -1.37 0.64
C 0.48 -2.35 -0.29
F -0.66 -2.96 -0.07
F 1.47 -3.25 -0.19
F 0.51 -1.88 -1.53
H -2.96 0.95 -2.44
H -1.41 1.64 -2.91
H -1.59 -0.10 -2.78
H -0.83 0.03 2.08
H -1.26 1.74 2.17
H 2.79 1.10 1.01
H 2.60 -1.10 0.08

Rotational constants (GHz): 0.978, 0.601, 0.435

C#C/C=C/C=O, C5H4O

10
C#C/C=C/C=O C5H4O
C -0.54 1.48 -2.36
C -0.43 0.99 -1.27
C -0.32 0.43 0.04
C 0.40 -0.67 0.33
C 0.45 -1.16 1.71
O 1.08 -2.14 2.05
H -0.63 1.90 -3.33
H -0.85 0.94 0.83
H 0.95 -1.21 -0.43
H -0.13 -0.57 2.44

Rotational constants (GHz): 32.891, 1.419, 1.360

C#C/C=C\C=O, C5H4O

10
C#C/C=C\C=O C5H4O
C 1.94 -1.41 -0.09
C 0.88 -1.00 0.30
C -0.38 -0.56 0.80
C -1.07 0.49 0.32
C -0.59 1.32 -0.80
O -1.22 2.27 -1.22
H 2.88 -1.77 -0.45
H -0.79 -1.13 1.63
H -2.02 0.77 0.75
H 0.37 1.03 -1.23

Rotational constants (GHz): 9.853, 2.028, 1.682

COCNS(=O)(=O)c1cccc(OC)c1, C9H13NO4S

28
COCNS(=O)(=O)c1cccc(OC)c1 C9H13NO4S
C 3.83 0.36 -1.66
O 3.24 1.50 -1.05
C 1.93 1.26 -0.61
N 1.01 1.08 -1.72
S 0.06 -0.23 -1.86
O 0.86 -1.36 -1.53
O -0.59 -0.10 -3.12
C -1.18 -0.09 -0.61
C -2.33 0.64 -0.87
C -3.27 0.78 0.15
C -3.05 0.22 1.40
C -1.89 -0.52 1.64
O -1.77 -1.05 2.88
C -0.61 -1.82 3.15
C -0.94 -0.68 0.63
H 4.83 0.65 -1.95
H 3.87 -0.47 -0.96
H 3.26 0.05 -2.54
H 1.65 2.12 -0.02
H 1.89 0.35 0.00
H 0.63 1.91 -2.15
H -2.49 1.06 -1.85
H -4.18 1.34 -0.03
H -3.77 0.32 2.19
H -0.55 -2.68 2.49
H 0.29 -1.21 3.04
H -0.70 -2.15 4.18
H -0.04 -1.27 0.77

Rotational constants (GHz): 0.816, 0.352, 0.290

NC(=O)CCC(=O)C(=O)O, C5H7NO4

17
NC(=O)CCC(=O)C(=O)O C5H7NO4
N -0.38 0.72 2.63
C -0.30 0.53 1.29
O -0.16 1.46 0.51
C -0.37 -0.89 0.80
C -0.82 -0.94 -0.66
C -0.14 0.04 -1.57
O -0.72 0.65 -2.44
C 1.39 0.19 -1.50
O 2.09 -0.54 -0.84
O 1.84 1.16 -2.27
H -0.39 -0.06 3.26
H -0.22 1.64 2.99
H 0.63 -1.32 0.90
H -1.04 -1.48 1.42
H -1.88 -0.76 -0.75
H -0.61 -1.94 -1.06
H 1.07 1.54 -2.71

Rotational constants (GHz): 2.174, 0.970, 0.911